Isomers, computed (isolated molecules, 298.15 K):

C9H8O (±0.009 eV):

isomer: enthalpy above the lowest of these (eV)
C#C/C=C/C(=O)CC#CC: 0.000
C#C/C=C\C(=O)CC#CC: 0.107

C10H16NOP (±0.01 eV):

CN(/C=C/c1ccco1)CP(C)C: 0.000
CN(/C=C\c1ccco1)CP(C)C: 0.204

C3H7N3O3 (±0.018 eV):

COC(=O)NC(=O)NN: 0.000
CCNC(=O)N[N+](=O)[O-]: 2.943

C5H7BO6 (±0.01 eV):

O=C(/C=C(\O)C(=O)O)CB(O)O: 0.000
O=C(/C=C(/O)C(=O)O)CB(O)O: 0.440

C12H15NO (±0.03 eV):

CCc1cccc(/C=C/CC(N)=O)c1: 0.000
CC/C=C/c1cccc(NC(C)=O)c1: 0.137
CC(=O)NC/C=C/c1cccc(C)c1: 0.180
C=Cc1cccc(CCNC(C)=O)c1: 0.188
C=CCCc1cccc(NC(C)=O)c1: 0.321
NC(=O)CCc1cccc(C2CC2)c1: 0.385
NC(=O)c1cccc(CCC2CC2)c1: 0.437
CC(=O)c1cccc(/C=C/CCN)c1: 0.726
CC(=O)C/C=C/c1cccc(CN)c1: 0.839
CC(=O)c1cccc(/C=C/N(C)C)c1: 0.968
CN(C)C/C=C/c1cccc(C=O)c1: 1.441
CN(C)c1cccc(/C=C/CC=O)c1: 1.510

C5H9O2P (±0.016 eV):

C=CC[P@@H]C(=O)OC: 0.000
CP(C)[C@@H]1O[C@H]1C=O: 0.715

C4H7NOS (±0.007 eV):

C/N=C(/C=O)CS: 0.000
C/N=C(\C=O)CS: 0.186

C5H11NO (±0.007 eV):

CC(C)(C)/C=N/O: 0.000
CC(C)(C)/C=N\O: 0.110